Acidities (calculated, gas phase, 298.15 K, ±0.02 eV):

CC1CC(=O)N(S)C1

{"ion_formed": "CC1CC(=O)N([S-])C1", "atom": "S", "deprotonation_enthalpy_ev": 14.795}
{"ion_formed": "CC1[CH-]C(=O)N(S)C1", "atom": "C", "deprotonation_enthalpy_ev": 15.896}

COC(N)C(=O)OCC=O

{"ion_formed": "COC(N)C(=O)O[CH-]C=O", "atom": "C", "deprotonation_enthalpy_ev": 15.357}
{"ion_formed": "CO[C-](N)C(=O)OCC=O", "atom": "C", "deprotonation_enthalpy_ev": 15.780}
{"ion_formed": "COC([NH-])C(=O)OCC=O", "atom": "N", "deprotonation_enthalpy_ev": 16.127}

O=C(O)COP(=O)(O)O

{"ion_formed": "O=C(O)COP(=O)([O-])O", "atom": "O", "deprotonation_enthalpy_ev": 13.565}